**Calculated conformers of C1CCC[C@@H]2[C@H](CC1)CCC[C@@H]1CCCCCC[C@@H]12 (isolated molecules, atoms numbered as in the SMILES, hydrogens last, machine-learned potential, ±0.1 kcal/mol)**

conformer,shape,relative energy (kcal/mol)
1,differs in other angles,0.00
2,differs in other angles,1.76
3,differs in other angles,2.40
4,differs in other angles,3.56
5,differs in other angles,3.99